Enthalpies of isomers (computed, isolated molecules, 298.15 K)

C7H11NO2 (±0.5 kcal/mol)

isomer	relative enthalpy (kcal/mol)
C=CCN/C=C\OC(C)=O	30.7
COC[C@@H](C=O)CCC#N	28.2
CC(=O)C/C=C(/C)C(N)=O	0.0
C=C(C)[C@@H]1C(=O)N[C@H]1CO	24.8
CC(C)(C)C=C=C[N+](=O)[O-]	99.7
CC(=O)C/C=N/CC(C)=O	19.9
N[C@@H]1C[C@H](C2CC2)OC1=O	17.4
CC(=O)NC1=C[C@@H](CO)C1	27.4

C7H14N2O (±0.2 kcal/mol)

isomer	relative enthalpy (kcal/mol)
CN(C)C/C=C/CC(N)=O	2.9
CN(C)C/C=C\CC(N)=O	0.0

C14H18F3N3O3 (±0.3 kcal/mol)

isomer	relative enthalpy (kcal/mol)
CCC(=O)N[C@@H]1C[C@@H](OC(F)(F)F)C[C@H]1[C@@H](O)c1cccnn1	2.0
CCC(=O)N[C@@H]1C[C@@H](OC(F)(F)F)C[C@H]1[C@H](O)c1cccnn1	0.0
CCC(=O)N[C@@H]1C[C@@H](OC(F)(F)F)C[C@@H]1[C@@H](O)c1cccnn1	1.7
CCC(=O)N[C@@H]1C[C@H](OC(F)(F)F)C[C@@H]1[C@@H](O)c1cccnn1	2.7